Enthalpies of isomers of C9H15NO4 (computed, gas phase, 298.15 K, ±1 kJ/mol)

isomer: relative enthalpy (kJ/mol)
CO[C@H]1CCNC[C@@H]1C(=O)OCC=O: 0.0
CO[C@H]1CCNC[C@H]1C(=O)OCC=O: 1.1